Computed bond lengths and angles (isolated molecules, atoms numbered as in the SMILES, hydrogens last):

**CP(C)CC(=O)C(=O)COc1ccccc1**

bond: length (Å)
C1-P2: 1.839
P2-C3: 1.833
P2-C4: 1.871
C4-C5: 1.485
C5=O6: 1.216
C5-C7: 1.537
C7=O8: 1.205
C7-C9: 1.510
C9-O10: 1.398
O10-C11: 1.365
C11:C12: 1.391
C12:C13: 1.396
C13:C14: 1.386
C14:C15: 1.395
C15:C16: 1.384
C16:C11: 1.395
C1-H17: 1.092
C1-H18: 1.090
C1-H19: 1.089
C3-H20: 1.090
C3-H21: 1.089
C3-H22: 1.090
C4-H23: 1.089
C4-H24: 1.088
C9-H25: 1.095
C9-H26: 1.095
C12-H27: 1.079
C13-H28: 1.081
C14-H29: 1.080
C15-H30: 1.081
C16-H31: 1.080

angle: value (degrees)
C1-P2-C3: 99.3
C1-P2-C4: 102.0
C3-P2-C4: 100.1
P2-C4-C5: 112.5
C4-C5-O6: 124.8
C4-C5-C7: 117.0
O6-C5-C7: 118.2
C5-C7-O8: 121.3
C5-C7-C9: 114.3
O8-C7-C9: 124.4
C7-C9-O10: 108.5
C9-O10-C11: 116.7
O10-C11-C12: 124.4
O10-C11-C16: 115.2

**CP(C)CC(=O)C(=O)C[N+](=O)[O-]**

bond: length (Å)
C1-P2: 1.836
P2-C3: 1.833
P2-C4: 1.873
C4-C5: 1.482
C5=O6: 1.214
C5-C7: 1.534
C7=O8: 1.205
C7-C9: 1.519
C9-N10: 1.491
N10=O11: 1.213
N10-O12: 1.225
C1-H13: 1.090
C1-H14: 1.088
C1-H15: 1.089
C3-H16: 1.089
C3-H17: 1.089
C3-H18: 1.090
C4-H19: 1.089
C4-H20: 1.089
C9-H21: 1.085
C9-H22: 1.086

angle: value (degrees)
C1-P2-C3: 100.5
C1-P2-C4: 102.1
C3-P2-C4: 101.1
P2-C4-C5: 114.2
C4-C5-O6: 125.1
C4-C5-C7: 118.0
O6-C5-C7: 116.9
C5-C7-O8: 122.5
C5-C7-C9: 115.3
O8-C7-C9: 122.0
C7-C9-N10: 110.3
C9-N10-O11: 118.0
C9-N10-O12: 116.1
O11-N10-O12: 125.9

**CP(C)CC(=O)C(=O)Cc1cccs1**

bond: length (Å)
C1-P2: 1.834
P2-C3: 1.837
P2-C4: 1.869
C4-C5: 1.486
C5=O6: 1.215
C5-C7: 1.542
C7=O8: 1.209
C7-C9: 1.515
C9-C10: 1.501
C10:C11: 1.369
C11:C12: 1.422
C12:C13: 1.366
C13:S14: 1.711
S14:C10: 1.720
C1-H15: 1.090
C1-H16: 1.089
C1-H17: 1.090
C3-H18: 1.089
C3-H19: 1.091
C3-H20: 1.090
C4-H21: 1.088
C4-H22: 1.089
C9-H23: 1.088
C9-H24: 1.088
C11-H25: 1.080
C12-H26: 1.079
C13-H27: 1.077

angle: value (degrees)
C1-P2-C3: 99.6
C1-P2-C4: 100.8
C3-P2-C4: 102.2
P2-C4-C5: 113.7
C4-C5-O6: 124.3
C4-C5-C7: 117.2
O6-C5-C7: 118.6
C5-C7-O8: 120.2
C5-C7-C9: 116.2
O8-C7-C9: 123.6
C7-C9-C10: 108.6
C9-C10-C11: 128.2
C9-C10-S14: 120.7
C11-C10-S14: 110.9